## Enthalpies of isomers, calculated (gas phase, 298.15 K)

### C8H12O4S (±1 kJ/mol)

isomer	enthalpy above the lowest of these (kJ/mol)
C=C[C@@H](OC/C=C/C=O)S(C)(=O)=O	0
C=C[C@@H](OC/C=C\C=O)S(C)(=O)=O	8

### C9H18N2 (±0.9 kJ/mol)

isomer	enthalpy above the lowest of these (kJ/mol)
C/N=C(/CN(C)C)C1CCC1	0
C/N=C(\CN(C)C)C1CCC1	1

### C9H10O (±1.9 kJ/mol)

isomer	enthalpy above the lowest of these (kJ/mol)
CC(=O)c1ccccc1C	0
CCc1ccc(C=O)cc1	15
C=C(C)c1ccc(O)cc1	50
Oc1cccc(C2CC2)c1	88
Oc1ccc(C2CC2)cc1	91
C=Cc1ccccc1OC	105